Deprotonation enthalpies of CSC1CC(C=O)OC1=O (computed, gas phase, 298.15 K, ±0.5 kcal/mol)

ion formed: atom | deprotonation enthalpy (kcal/mol)
CS[C-]1CC(C=O)OC1=O: C | 349.0
CSC1C[C-](C=O)OC1=O: C | 352.4